# Geometry and vibrations (computed, isolated molecules, Å, at the energy minimum)

## ClC[SiH2]OCc1ccco1, C6H9ClO2Si

Harmonic vibrations (cm^-1): 47, 52, 68, 102, 125, 164, 195, 267, 316, 428, 515, 611, 642, 686, 735, 755, 760, 773, 788, 835, 845, 887, 899, 902, 936, 964, 995, 1036, 1110, 1117, 1127, 1184, 1205, 1247, 1262, 1308, 1401, 1427, 1445, 1503, 1544, 1640, 2245, 2296, 3047, 3084, 3107, 3150, 3258, 3270, 3292
Zero-point energy: 88.1 kcal/mol
Entropy at 298.15 K (vibrations below 60 cm^-1 counted as 60): 439.0 J/(mol K)
Rotational constants (GHz): 1.359, 0.690, 0.522

19
C6H9ClO2Si
O 0.6449 -0.4555 -1.5796
C 1.9308 -0.7332 -1.2409
H 2.3377 -1.6412 -1.6453
C -0.6417 -1.5021 1.2668
H -1.4250 1.0165 1.9327
H -0.9138 -2.3811 0.6877
H -1.1205 2.2282 -0.7562
C 1.3855 1.1924 -0.2706
H 0.3812 -1.2227 1.0268
H 1.4081 2.0996 0.3073
H -3.2008 -0.5845 1.4733
Cl -0.6734 -1.9687 3.0016
C 2.4386 0.2389 -0.4443
C -1.0688 1.2087 -1.1436
Si -1.8721 -0.1017 1.0774
H -1.3454 1.2231 -2.1962
H 3.4320 0.2728 -0.0352
O -2.0210 0.3852 -0.4840
C 0.3238 0.7253 -0.9777

## CCO[C@H]1[C@H](OC)N[C@H]2CCC[C@@]12OC, C11H21NO3

Harmonic vibrations (cm^-1): 21, 58, 74, 86, 99, 108, 126, 157, 177, 206, 214, 249, 250, 277, 312, 334, 337, 367, 406, 467, 537, 581, 606, 628, 665, 738, 761, 812, 820, 832, 889, 911, 925, 933, 986, 992, 1017, 1051, 1055, 1078, 1096, 1121, 1134, 1145, 1147, 1162, 1175, 1185, 1185, 1189, 1192, 1220, 1231, 1234, 1255, 1260, 1284, 1309, 1318, 1323, 1332, 1348, 1353, 1368, 1389, 1400, 1411, 1448, 1457, 1475, 1476, 1491, 1492, 1494, 1496, 1507, 1508, 1514, 1516, 1525, 1534, 2991, 2998, 3001, 3016, 3021, 3029, 3048, 3050, 3060, 3065, 3077, 3078, 3086, 3106, 3119, 3128, 3129, 3132, 3137, 3146, 3545
Zero-point energy: 201.3 kcal/mol
Entropy at 298.15 K (vibrations below 60 cm^-1 counted as 60): 530.5 J/(mol K)
Rotational constants (GHz): 0.677, 0.545, 0.379

36
C11H21NO3
H -2.3003 -0.4409 -0.7207
C 2.6648 -1.3904 0.4467
H 2.9892 -1.4531 -0.5940
H 2.7530 2.9995 -1.1760
H 0.1787 2.9650 0.4785
H -1.5309 1.5005 -0.0442
C 0.4087 -1.2188 -1.5570
H 1.4069 -1.0786 -1.9641
H 0.7277 0.4346 1.4694
H 1.7616 2.4457 1.0568
C 1.1373 2.5418 0.1608
H -2.2774 -2.5740 -1.1842
O -1.4609 1.0191 1.9523
C 1.7981 3.4226 -0.8702
H -2.8819 1.6380 3.2440
H -0.2255 -0.4581 -2.0154
O 1.3379 -1.8448 0.6165
H -1.3231 -3.7357 -0.2881
C 0.3541 -1.0606 -0.0355
C -2.8068 1.3783 2.1925
H -3.0884 2.2456 1.5857
O 0.9407 1.2599 -0.4122
H 1.1654 3.5164 -1.7507
H -1.0090 -2.0430 1.3324
H 0.6055 -3.3604 -1.5709
H -3.4788 0.5514 1.9646
C -1.2297 0.6709 0.6067
N -1.9525 -0.5306 0.2239
H 3.2927 -2.0381 1.0521
C -0.1651 -2.6186 -1.7759
C 0.2798 0.3779 0.4712
C -1.0182 -1.6593 0.3126
H 1.9730 4.4162 -0.4603
H -0.5116 -2.7756 -2.7960
C -1.2974 -2.7447 -0.7352
H 2.7823 -0.3581 0.7841